Calculated proton affinities (gas phase, 298.15 K, from a machine-learned potential, ±0.02 eV)

**NCn1cnnn1**

ion formed: atom | proton affinity (eV)
NCn1c[nH+]nn1: N | 9.234
NCn1cn[nH+]n1: N | 9.171
NCn1cnn[nH+]1: N | 8.614
[NH3+]Cn1cnnn1: N | 8.536

**CC(=O)CNC(=O)NCO**

CC(=O)CNC(=[OH+])NCO: O | 9.532